# Bond lengths and angles of CCO[C@]1(C#N)CC[C@@H](OC)[C@@]1(S)C(C)=O, calculated (gas phase, atoms numbered as in the SMILES, hydrogens last)

bond,length (Å)
C1-C2,1.508
C2-O3,1.427
O3-C4,1.408
C4-C5,1.484
C5#N6,1.157
C4-C7,1.554
C7-C8,1.542
C8-C9,1.529
C9-O10,1.414
O10-C11,1.411
C9-C12,1.528
C12-S13,1.833
C12-C14,1.532
C14-C15,1.500
C14=O16,1.211
C12-C4,1.551
C1-H17,1.088
C1-H18,1.089
C1-H19,1.088
C2-H20,1.093
C2-H21,1.093
C7-H22,1.087
C7-H23,1.089
C8-H24,1.087
C8-H25,1.088
C9-H26,1.091
C11-H27,1.086
C11-H28,1.093
C11-H29,1.094
S13-H30,1.340
C15-H31,1.090
C15-H32,1.088
C15-H33,1.085

angle,value (degrees)
C1-C2-O3,107.2
C2-O3-C4,115.3
O3-C4-C5,108.7
O3-C4-C7,114.0
O3-C4-C12,108.9
C5-C4-C7,110.2
C5-C4-C12,111.4
C7-C4-C12,103.7
C4-C5-N6,174.3
C4-C7-C8,106.8
C7-C8-C9,105.4
C8-C9-O10,110.4
C8-C9-C12,104.6
O10-C9-C12,105.6